**Calculated geometry and vibrations (isolated molecules, Å, at the energy minimum)**

NC[C@H]1CC[C@@H](c2ccncc2)CC1, C12H18N2

Vibrational wavenumbers, cm⁻¹: 27, 41, 99, 138, 176, 231, 247, 254, 264, 300, 330, 342, 392, 447, 453, 499, 580, 605, 675, 694, 766, 776, 791, 817, 835, 847, 895, 898, 901, 946, 955, 970, 985, 1008, 1010, 1016, 1057, 1082, 1097, 1107, 1120, 1123, 1134, 1160, 1170, 1211, 1231, 1250, 1254, 1282, 1300, 1320, 1335, 1339, 1349, 1362, 1380, 1386, 1398, 1405, 1417, 1422, 1450, 1485, 1494, 1503, 1507, 1517, 1535, 1601, 1645, 1663, 2983, 2999, 3014, 3016, 3029, 3036, 3040, 3068, 3070, 3072, 3084, 3111, 3166, 3171, 3185, 3222, 3514, 3596
Zero-point energy: 752 kJ/mol
Entropy at 298.15 K (vibrations below 60 cm^-1 counted as 60): 460.3 J/(mol K)
Rotational constants (GHz): 1.274, 0.436, 0.376

32
C12H18N2
H -1.3540 -1.9145 -4.6307
H 0.3874 0.7533 3.7648
C -2.5171 -1.2792 -1.6804
H 2.2570 1.4220 -0.6623
H 0.5198 2.6770 0.5397
H -1.7904 1.8043 2.1532
C 0.0610 1.3267 2.8957
H 2.6229 -0.9368 0.3994
H 1.2798 -1.1068 2.3856
H 0.7524 -1.2085 -3.5621
N -2.5260 -1.6505 -2.9623
H -1.8468 1.0792 3.5980
C 0.4121 1.5965 0.4117
C 1.1525 -0.3736 -1.0313
C -1.3843 -0.8649 -0.9881
C 0.8215 -0.6359 1.5122
C 1.2080 1.1461 -0.8066
H -3.4724 -1.3127 -1.1718
H 1.9166 -0.6100 -1.7757
C -0.1643 -1.2126 -2.9871
H 0.8617 1.6633 -1.7031
H -0.6491 1.4033 0.2440
H 0.2784 2.3807 3.1043
H 1.4196 -2.1831 0.1262
C 1.5513 -1.1078 0.2576
H 1.9132 1.1688 1.8642
C -1.3491 -1.6107 -3.5914
N -1.3705 1.0703 2.7070
H -1.4903 -0.5841 0.0482
H -0.2182 -0.9584 1.5066
C -0.1531 -0.8228 -1.6473
C 0.8704 0.8812 1.6816

NC[C@H]1CC[C@H](c2ccncc2)CC1, C12H18N2

Vibrational wavenumbers, cm⁻¹: 32, 49, 84, 110, 162, 199, 219, 235, 253, 293, 304, 385, 408, 439, 458, 477, 528, 565, 641, 678, 762, 785, 801, 823, 830, 865, 884, 906, 913, 953, 967, 979, 1003, 1009, 1010, 1040, 1054, 1077, 1090, 1092, 1103, 1121, 1130, 1177, 1193, 1233, 1242, 1244, 1259, 1282, 1294, 1307, 1332, 1334, 1342, 1347, 1369, 1375, 1391, 1405, 1409, 1430, 1448, 1485, 1490, 1496, 1505, 1516, 1532, 1607, 1648, 1659, 2973, 2978, 3006, 3009, 3011, 3022, 3027, 3054, 3064, 3074, 3078, 3102, 3167, 3169, 3186, 3191, 3503, 3590
Zero-point energy: 749 kJ/mol
Entropy at 298.15 K (vibrations below 60 cm^-1 counted as 60): 468.6 J/(mol K)
Rotational constants (GHz): 2.267, 0.283, 0.280

32
C12H18N2
H 2.5548 0.1281 3.9256
H 1.6640 -0.4614 -1.3233
H -1.4763 -1.3200 -3.0659
C 1.4841 -0.8317 0.8007
C -1.3479 -0.2465 -3.1109
H -1.0905 1.2820 0.5728
C -1.0809 2.4308 -3.3568
H 2.7277 -1.4070 4.4154
H -0.9831 3.5020 -3.4791
H -2.2978 0.0531 0.2399
N 2.4489 -0.8342 3.6309
C -0.4115 -0.2623 -0.7633
H 1.3114 0.9665 -0.3674
H 2.5462 -0.7036 1.0034
C -0.8195 0.4462 -2.0263
H 0.3472 -0.8251 4.0678
C -0.8216 -0.5205 1.7145
H 1.3138 -1.9063 0.6682
C 0.6682 -0.3610 2.0001
H -1.0472 -1.5878 1.6121
H -0.6071 -1.3306 -0.9060
C 1.0553 -1.0960 3.2747
H 0.9494 -2.1703 3.1052
C -1.7122 0.4473 -4.2595
C -1.2357 0.2058 0.4398
H 0.8711 0.7081 2.1525
N -1.5890 1.7681 -4.4005
C -0.6884 1.8274 -2.1702
H -1.4083 -0.1541 2.5598
C 1.0833 -0.0985 -0.4734
H -2.1236 -0.0843 -5.1083
H -0.2847 2.4358 -1.3724

Clc1ccc(/C=C/C=N/C2CC2)cc1, C12H12ClN

Vibrational wavenumbers, cm⁻¹: 22, 49, 50, 68, 140, 161, 200, 214, 256, 279, 371, 377, 413, 414, 463, 513, 522, 563, 643, 700, 719, 776, 825, 830, 836, 851, 875, 880, 924, 963, 981, 984, 984, 1010, 1032, 1050, 1071, 1120, 1122, 1124, 1172, 1197, 1204, 1204, 1227, 1240, 1279, 1312, 1324, 1338, 1362, 1420, 1440, 1461, 1506, 1531, 1612, 1640, 1665, 1686, 3016, 3104, 3139, 3154, 3158, 3181, 3184, 3198, 3213, 3215, 3246, 3258
Zero-point energy: 546 kJ/mol
Entropy at 298.15 K (vibrations below 60 cm^-1 counted as 60): 481.6 J/(mol K)
Rotational constants (GHz): 3.313, 0.153, 0.148

26
C12H12ClN
C 0.8668 2.6744 -0.4446
H 3.3470 3.0195 -3.3870
H -3.7920 -2.4773 2.0520
H -3.7103 -4.2165 1.4921
C -3.1940 -3.3619 1.9006
C 2.6543 2.9148 -2.5655
H -1.8972 -2.8737 3.6268
C 1.2511 1.5253 -1.1472
C -2.0568 -3.5998 2.8458
H 2.4583 0.7948 -2.7626
C -0.5581 -1.4870 0.3784
H -1.3494 -3.8388 0.7472
H 0.1723 2.5995 0.3797
C 0.7475 0.1916 -0.8239
H -0.1598 -2.2573 -0.2922
H -0.5165 0.6175 0.8347
H 1.0612 4.8053 -0.2458
C 2.2533 4.0333 -1.8508
H 1.1114 -0.6102 -1.4594
C -0.1108 -0.1258 0.1605
C 1.3610 3.9217 -0.7893
N -1.3860 -1.7686 1.3097
Cl 2.8693 5.5911 -2.2826
C -1.7791 -3.1252 1.4446
H -1.7933 -4.6179 3.0865
C 2.1498 1.6709 -2.2076

Clc1ccc(/C=C/C=N\C2CC2)cc1, C12H12ClN

Vibrational wavenumbers, cm⁻¹: 18, 43, 52, 64, 128, 159, 170, 240, 280, 286, 352, 371, 404, 413, 496, 504, 569, 633, 652, 706, 720, 773, 822, 830, 835, 850, 859, 871, 920, 960, 968, 968, 981, 1000, 1032, 1050, 1072, 1116, 1120, 1124, 1136, 1187, 1199, 1205, 1222, 1241, 1284, 1317, 1330, 1346, 1395, 1428, 1444, 1461, 1504, 1530, 1611, 1640, 1658, 1677, 3101, 3138, 3142, 3153, 3159, 3182, 3191, 3202, 3213, 3214, 3246, 3258
Zero-point energy: 547 kJ/mol
Entropy at 298.15 K (vibrations below 60 cm^-1 counted as 60): 482.8 J/(mol K)
Rotational constants (GHz): 2.109, 0.176, 0.165

26
C12H12ClN
C -1.3215 0.9584 -1.4421
C -2.7611 1.7267 0.2488
H -2.1537 1.2747 1.0229
C 3.7118 -2.5159 -0.5473
H 2.6184 -1.8198 -2.2472
H -3.5363 3.7363 -0.2001
C 0.7047 -0.3519 -1.1396
C 3.8022 -2.4916 0.8363
C -4.2469 1.7615 0.4970
C 2.8939 -1.7652 1.5996
C 1.7606 -1.0709 -0.4292
H 1.1889 -0.4923 1.5679
H -4.8699 1.6384 -0.3745
C -0.3485 0.2808 -0.5931
Cl 5.0632 -3.3719 1.6270
C -3.4467 3.0214 0.6021
H -3.2575 3.4307 1.5822
H -0.4852 0.2877 0.4788
H 2.9867 -1.7541 2.6754
H 0.7909 -0.3477 -2.2223
C 2.6939 -1.8034 -1.1679
H -1.1105 0.9112 -2.5090
N -2.3796 1.5977 -1.1111
H -4.6073 1.3036 1.4050
C 1.8831 -1.0611 0.9658
H 4.4262 -3.0832 -1.1250